Effects of one substituent, computed (gas phase):

**Length of the C-C bond**

substituent: molecule, length of the C-C bond (Å)
acetyl: C=CCC(=O)N(C)CC(C)=O, 1.514
fluoro: C=CCC(=O)N(C)CF, 1.516
hydroxy: C=CCC(=O)N(C)CO, 1.516
phenyl: C=CCC(=O)N(C)Cc1ccccc1, 1.516
methylthio: C=CCC(=O)N(C)CSC, 1.521
cyclopropyl: C=CCC(=O)N(C)CC1CC1, 1.516
ethyl: C=CCC(=O)N(C)CCC, 1.522
tert-butyl: C=CCC(=O)N(C)CC(C)(C)C, 1.521
bromo: C=CCC(=O)N(C)CBr, 1.519
formyl: C=CCC(=O)N(C)CC=O, 1.519
4-aminophenyl: C=CCC(=O)N(C)Cc1ccc(N)cc1, 1.516
vinyl: C=CCC(=O)N(C)CC=C, 1.517

**Length of the C=O bond**

substituent: molecule, length of the C=O bond (Å)
cyclopropyl: C#CCC(=O)C1CC1, 1.211
allyl: C#CCC(=O)CC=C, 1.208
acetyl: C#CCC(=O)C(C)=O, 1.206
phenoxy: C#CCC(=O)Oc1ccccc1, 1.194
methyl: C#CCC(C)=O, 1.208
acetoxy: C#CCC(=O)OC(C)=O, 1.189
formyl: C#CCC(=O)C=O, 1.206
2-oxopropyl: C#CCC(=O)CC(C)=O, 1.207
H: C#CCC=O, 1.203

substituent: molecule, length of the C=O bond (Å)
hydroxy: O=C(CO)OCCl, 1.201
chloro: O=C(CCl)OCCl, 1.198
ethynyl: C#CCC(=O)OCCl, 1.197
cyclopropyl: O=C(CC1CC1)OCCl, 1.202
azido: [N-]=[N+]=NCC(=O)OCCl, 1.197
trifluoromethyl: O=C(CC(F)(F)F)OCCl, 1.196
phosphono: O=C(CP(=O)(O)O)OCCl, 1.207
4-pyridyl: O=C(Cc1ccncc1)OCCl, 1.198
carboxy: O=C(O)CC(=O)OCCl, 1.196
amino: NCC(=O)OCCl, 1.203
dimethylamino: CN(C)CC(=O)OCCl, 1.200
ethyl: CCCC(=O)OCCl, 1.199